**Deprotonation enthalpies, computed (gas phase, 298.15 K, from a machine-learned potential, ±1.8 kJ/mol)**

CC(O)CS

ion formed: atom; deprotonation enthalpy (kJ/mol)
CC(O)C[S-]: S; 1444.2

CC(S)CBr

CC([S-])CBr: S; 1427.3

CC(S)CC(=O)O

CC([S-])CC(=O)O: S; 1394.1
CC(S)CC(=O)[O-]: O; 1413.0
CC(S)[CH-]C(=O)O: C; 1504.5

CC(S)CC(F)(F)F

CC([S-])CC(F)(F)F: S; 1440.5

CC(S)CC(N)=O

CC([S-])CC(N)=O: S; 1419.4
CC(S)[CH-]C(N)=O: C; 1528.3

CC(S)CC1CC1

CC([S-])CC1CC1: S; 1472.5